# Conformers, computed (isolated molecules, atoms numbered as in the SMILES, hydrogens last, machine-learned potential, ±0.1 kcal/mol)

## CC(C)[C@@H]1NCCC[C@@H]1C(F)F

| conformer | shape | relative energy (kcal/mol) |
| --- | --- | --- |
| 1 | C1-C2-C4-N5 -56°; C8-C9-C10-F11 166°; C2 on C4 equatorial; C10 on C9 axial | 0.00 |
| 2 | C1-C2-C4-N5 179°; C8-C9-C10-F11 50°; C2 on C4 equatorial; C10 on C9 axial | 1.31 |
| 3 | C1-C2-C4-N5 -158°; C8-C9-C10-F11 -180°; C2 on C4 axial; C10 on C9 equatorial | 1.54 |
| 4 | C1-C2-C4-N5 -178°; C8-C9-C10-F11 -83°; C2 on C4 equatorial; C10 on C9 axial | 2.48 |
| 5 | C1-C2-C4-N5 -58°; C8-C9-C10-F11 175°; C2 on C4 axial; C10 on C9 equatorial | 2.78 |

## CC(C)[C@@H]1NCCC[C@H]1C(F)F

| conformer | shape | relative energy (kcal/mol) |
| --- | --- | --- |
| 1 | C1-C2-C4-N5 65°; C8-C9-C10-F11 -54°; C2 on C4 equatorial; C10 on C9 equatorial | 0.00 |
| 2 | C1-C2-C4-N5 -171°; C8-C9-C10-F11 -171°; C2 on C4 axial; C10 on C9 axial | 0.70 |
| 3 | C1-C2-C4-N5 66°; C8-C9-C10-F11 64°; C2 on C4 equatorial; C10 on C9 equatorial | 0.87 |
| 4 | C1-C2-C4-N5 75°; C8-C9-C10-F11 65°; C2 on C4 equatorial; C10 on C9 equatorial | 1.84 |
| 5 | C1-C2-C4-N5 74°; C8-C9-C10-F11 -160°; C2 on C4 equatorial; C10 on C9 equatorial | 3.17 |

## CC(=O)Oc1cccc(-c2cccs2)c1

| conformer | shape | relative energy (kcal/mol) |
| --- | --- | --- |
| 1 | C1-C2-O4-C5 180°; C2-O4-C5-C6 129°; C8-C9-C10-C11 -150° | 0.00 |
| 2 | C1-C2-O4-C5 -180°; C2-O4-C5-C6 65°; C8-C9-C10-C11 -27° | 0.26 |
| 3 | C1-C2-O4-C5 179°; C2-O4-C5-C6 -63°; C8-C9-C10-C11 -28° | 0.28 |
| 4 | C1-C2-O4-C5 179°; C2-O4-C5-C6 94°; C8-C9-C10-C11 -152° | 0.32 |
| 5 | C1-C2-O4-C5 -179°; C2-O4-C5-C6 -99°; C8-C9-C10-C11 28° | 0.41 |

## CSC/C(O)=C/NC(C)=O

| conformer | shape | relative energy (kcal/mol) |
| --- | --- | --- |
| 1 | C1-S2-C3-C4 -63°; S2-C3-C4-O5 -51°; C3-C4-O5-H16 25°; C4-C6-N7-C8 179°; C6-N7-C8-C9 -180° | 0.00 |
| 2 | C1-S2-C3-C4 -68°; S2-C3-C4-O5 -72°; C3-C4-O5-H16 151°; C4-C6-N7-C8 35°; C6-N7-C8-C9 177°; hydrogen bond O5-H···O10 1.68 Å | 1.20 |
| 3 | C1-S2-C3-C4 -77°; S2-C3-C4-O5 70°; C3-C4-O5-H16 157°; C4-C6-N7-C8 31°; C6-N7-C8-C9 178°; hydrogen bond O5-H···O10 1.65 Å | 1.35 |
| 4 | C1-S2-C3-C4 -62°; S2-C3-C4-O5 -50°; C3-C4-O5-H16 24°; C4-C6-N7-C8 -180°; C6-N7-C8-C9 0° | 2.55 |
| 5 | C1-S2-C3-C4 174°; S2-C3-C4-O5 165°; C3-C4-O5-H16 152°; C4-C6-N7-C8 35°; C6-N7-C8-C9 176°; hydrogen bond O5-H···O10 1.66 Å | 2.61 |